**Computed bond strengths (gas phase, 298.15 K, some bonds left out, ±0.02 eV)**

N#CCCCCCBr

| bond | radicals formed | bond dissociation enthalpy (eV) |
| --- | --- | --- |
| C-C | [C]#N + [CH2]CCCCBr | 5.264 |
| C-C | [CH2]C#N + [CH2]CCCBr | 3.611 |
| C-C | [CH2]CC#N + [CH2]CCBr | 3.942 |
| C-C | [CH2]CCC#N + [CH2]CBr | 3.796 |
| C-C | [CH2]CCCC#N + [CH2]Br | 3.887 |
| C-Br | [CH2]CCCCC#N + bromine atom ([Br]) | 3.095 |
| C-H | N#C[CH]CCCCBr + hydrogen atom ([H]) | 4.045 |
| C-H | N#CC[CH]CCCBr + hydrogen atom ([H]) | 4.353 |
| C-H | N#CCC[CH]CCBr + hydrogen atom ([H]) | 4.322 |
| C-H | N#CCCC[CH]CBr + hydrogen atom ([H]) | 4.195 |
| C-H | N#CCCCC[CH]Br + hydrogen atom ([H]) | 4.289 |

CSCCCC(=O)O

| bond | radicals formed | bond dissociation enthalpy (eV) |
| --- | --- | --- |
| C-S | methyl radical ([CH3]) + O=C(O)CCC[S] | 3.181 |
| C-S | C[S] + [CH2]CCC(=O)O | 3.192 |
| C-C | [CH2]SC + [CH2]CC(=O)O | 3.577 |
| C-C | [CH2]CSC + [CH2]C(=O)O | 3.725 |
| C-C | [CH2]CCSC + O=[C]O | 4.071 |
| C-O | CSCCC[C]=O + hydroxyl radical ([OH]) | 4.764 |
| C-H | [CH2]SCCCC(=O)O + hydrogen atom ([H]) | 4.050 |
| C-H | CS[CH]CCC(=O)O + hydrogen atom ([H]) | 4.035 |
| C-H | CSC[CH]CC(=O)O + hydrogen atom ([H]) | 4.268 |
| C-H | CSCC[CH]C(=O)O + hydrogen atom ([H]) | 4.076 |
| O-H | CSCCCC([O])=O + hydrogen atom ([H]) | 4.764 |

CS(=O)CCN

| bond | radicals formed | bond dissociation enthalpy (eV) |
| --- | --- | --- |
| C-S | methyl radical ([CH3]) + NCC[S]=O | 2.377 |
| C-S | C[S]=O + [CH2]CN | 2.403 |
| C-C | [CH2]S(C)=O + [CH2]N | 3.615 |
| C-N | [CH2]CS(C)=O + amino radical ([NH2]) | 3.686 |
| C-H | [CH2]S(=O)CCN + hydrogen atom ([H]) | 4.389 |
| C-H | CS(=O)[CH]CN + hydrogen atom ([H]) | 4.275 |
| C-H | CS(=O)C[CH]N + hydrogen atom ([H]) | 3.815 |
| N-H | CS(=O)CC[NH] + hydrogen atom ([H]) | 4.362 |

NCN1CC(S)CC1=O

| bond | radicals formed | bond dissociation enthalpy (eV) |
| --- | --- | --- |
| C-N | amino radical ([NH2]) + [CH2]N1CC(S)CC1=O | 3.529 |
| C-N | [CH2]N + O=C1CC(S)C[N]1 | 3.942 |
| C-S | NCN1C[CH]CC1=O + sulfanyl radical ([SH]) | 3.132 |
| N-H | [NH]CN1CC(S)CC1=O + hydrogen atom ([H]) | 4.389 |
| C-H | N[CH]N1CC(S)CC1=O + hydrogen atom ([H]) | 3.922 |
| C-H | NCN1[CH]C(S)CC1=O + hydrogen atom ([H]) | 3.936 |
| C-H | NCN1C[C](S)CC1=O + hydrogen atom ([H]) | 4.015 |
| S-H | NCN1CC([S])CC1=O + hydrogen atom ([H]) | 3.798 |
| C-H | NCN1CC(S)[CH]C1=O + hydrogen atom ([H]) | 4.100 |

N#Cc1coc(S)n1

| bond | radicals formed | bond dissociation enthalpy (eV) |
| --- | --- | --- |
| C-C | [C]#N + Sc1n[c]co1 | 5.944 |
| C-S | N#Cc1co[c]n1 + sulfanyl radical ([SH]) | 4.119 |
| C-H | N#Cc1[c]oc(S)n1 + hydrogen atom ([H]) | 5.341 |
| S-H | N#Cc1coc([S])n1 + hydrogen atom ([H]) | 3.574 |

CP(C)C1C=C1C#N

| bond | radicals formed | bond dissociation enthalpy (eV) |
| --- | --- | --- |
| C-P | methyl radical ([CH3]) + C[P]C1C=C1C#N | 3.202 |
| C-P | C[P]C + N#CC1=C[CH]1 | 2.948 |
| C-C | CP(C)C1[C]=C1 + [C]#N | 5.526 |
| C-H | [CH2]P(C)C1C=C1C#N + hydrogen atom ([H]) | 4.244 |
| C-H | CP(C)[C]1C=C1C#N + hydrogen atom ([H]) | 3.816 |
| C-H | CP(C)C1[C]=C1C#N + hydrogen atom ([H]) | 4.698 |

CSCC(C)P(C)(C)=O

| bond | radicals formed | bond dissociation enthalpy (eV) |
| --- | --- | --- |
| C-S | methyl radical ([CH3]) + CC(C[S])P(C)(C)=O | 3.203 |
| C-S | C[S] + [CH2]C(C)P(C)(C)=O | 3.139 |
| C-C | [CH2]SC + C[CH]P(C)(C)=O | 3.424 |
| C-C | CSC[CH]P(C)(C)=O + methyl radical ([CH3]) | 3.712 |
| C-P | C[CH]CSC + C[P](C)=O | 3.533 |
| C-P | CSCC(C)[P](C)=O + methyl radical ([CH3]) | 3.745 |
| C-H | [CH2]SCC(C)P(C)(C)=O + hydrogen atom ([H]) | 4.060 |
| C-H | CS[CH]C(C)P(C)(C)=O + hydrogen atom ([H]) | 3.957 |
| C-H | CSC[C](C)P(C)(C)=O + hydrogen atom ([H]) | 4.035 |
| C-H | [CH2]C(CSC)P(C)(C)=O + hydrogen atom ([H]) | 4.354 |
| C-H | [CH2]P(C)(=O)C(C)CSC + hydrogen atom ([H]) | 4.456 |

C#CC(O)=CC(C)=O

| bond | radicals formed | bond dissociation enthalpy (eV) |
| --- | --- | --- |
| C-O | C#C[C]=CC(C)=O + hydroxyl radical ([OH]) | 4.651 |
| C-C | [CH]=C(O)C#C + acetyl radical (C[C]=O) | 4.698 |
| C-C | C#CC(O)=C[C]=O + methyl radical ([CH3]) | 3.885 |
| C-H | [C]#CC(O)=CC(C)=O + hydrogen atom ([H]) | 5.738 |
| O-H | C#CC([O])=CC(C)=O + hydrogen atom ([H]) | 4.151 |
| C-H | C#CC(O)=[C]C(C)=O + hydrogen atom ([H]) | 5.062 |
| C-H | C#CC(O)=CC([CH2])=O + hydrogen atom ([H]) | 4.161 |